Conformers (computed, gas phase, atoms numbered as in the SMILES, hydrogens last, machine-learned potential, ±0.1 kcal/mol)

CSc1cc(C(C)C)cc(Cl)n1

| conformer | shape | relative energy (kcal/mol) |
| --- | --- | --- |
| 1 | C1-S2-C3-C4 180°; C4-C5-C6-C7 -118° | 0.00 |
| 2 | C1-S2-C3-C4 179°; C4-C5-C6-C7 -62° | 0.13 |

CSc1cc(C(N)=O)cc(C(C)C)n1

| conformer | shape | relative energy (kcal/mol) |
| --- | --- | --- |
| 1 | C1-S2-C3-C4 179°; C4-C5-C6-N7 21°; C5-C6-N7-H19 173°; C9-C10-C11-C12 -119° | 0.00 |
| 2 | C1-S2-C3-C4 -179°; C4-C5-C6-N7 -160°; C5-C6-N7-H19 19°; C9-C10-C11-C12 -119° | 0.30 |
| 3 | C1-S2-C3-C4 -178°; C4-C5-C6-N7 -20°; C5-C6-N7-H19 -173°; C9-C10-C11-C12 61° | 0.95 |
| 4 | C1-S2-C3-C4 -178°; C4-C5-C6-N7 -159°; C5-C6-N7-H19 20°; C9-C10-C11-C12 -61° | 1.36 |

CSc1cc(C)nc(Cc2ccccc2)c1

| conformer | shape | relative energy (kcal/mol) |
| --- | --- | --- |
| 1 | C1-S2-C3-C4 -1°; N7-C8-C9-C10 83°; C8-C9-C10-C11 -70° | 0.00 |
| 2 | C1-S2-C3-C4 -2°; N7-C8-C9-C10 86°; C8-C9-C10-C11 -69° | 0.00 |
| 3 | C1-S2-C3-C4 2°; N7-C8-C9-C10 -78°; C8-C9-C10-C11 73° | 0.05 |
| 4 | C1-S2-C3-C4 1°; N7-C8-C9-C10 -87°; C8-C9-C10-C11 -117° | 0.34 |
| 5 | C1-S2-C3-C4 1°; N7-C8-C9-C10 -75°; C8-C9-C10-C11 -97° | 0.39 |

CSc1cc(C2CC2)cc(C(C)C)n1

| conformer | shape | relative energy (kcal/mol) |
| --- | --- | --- |
| 1 | C1-S2-C3-C4 180°; C4-C5-C6-C7 -144°; C9-C10-C11-C12 -118° | 0.00 |
| 2 | C1-S2-C3-C4 180°; C4-C5-C6-C7 35°; C9-C10-C11-C12 -22° | 0.87 |
| 3 | C1-S2-C3-C4 -178°; C4-C5-C6-C7 34°; C9-C10-C11-C12 75° | 1.19 |
| 4 | C1-S2-C3-C4 180°; C4-C5-C6-C7 -54°; C9-C10-C11-C12 -118° | 1.62 |
| 5 | C1-S2-C3-C4 -180°; C4-C5-C6-C7 -54°; C9-C10-C11-C12 63° | 2.67 |

CSc1cc(C=O)nc(C(C)=O)c1

| conformer | shape | relative energy (kcal/mol) |
| --- | --- | --- |
| 1 | C1-S2-C3-C4 180°; C4-C5-C6-O7 0°; N8-C9-C10-C11 1° | 0.00 |
| 2 | C1-S2-C3-C4 0°; C4-C5-C6-O7 0°; N8-C9-C10-C11 -1° | 0.05 |
| 3 | C1-S2-C3-C4 -180°; C4-C5-C6-O7 179°; N8-C9-C10-C11 -1° | 3.50 |
| 4 | C1-S2-C3-C4 0°; C4-C5-C6-O7 -179°; N8-C9-C10-C11 2° | 4.37 |
| 5 | C1-S2-C3-C4 0°; C4-C5-C6-O7 0°; N8-C9-C10-C11 -180° | 5.28 |

CSc1cc(CN)nc(C2CC2)c1

| conformer | shape | relative energy (kcal/mol) |
| --- | --- | --- |
| 1 | C1-S2-C3-C4 180°; C4-C5-C6-N7 -128°; C5-C6-N7-H20 -52°; N8-C9-C10-C11 34° | 0.00 |
| 2 | C1-S2-C3-C4 -1°; C4-C5-C6-N7 -134°; C5-C6-N7-H20 -52°; N8-C9-C10-C11 33° | 0.10 |
| 3 | C1-S2-C3-C4 -180°; C4-C5-C6-N7 130°; C5-C6-N7-H20 52°; N8-C9-C10-C11 -33° | 0.78 |
| 4 | C1-S2-C3-C4 180°; C4-C5-C6-N7 -128°; C5-C6-N7-H20 -52°; N8-C9-C10-C11 145° | 1.72 |
| 5 | C1-S2-C3-C4 -179°; C4-C5-C6-N7 15°; C5-C6-N7-H20 73°; N8-C9-C10-C11 -143° | 2.31 |